## Calculated tautomers (isolated molecules, 298.15 K, from a machine-learned potential, ±1.7 kJ/mol)

tautomer A: tautomer B | ΔH (A to B) (kJ/mol) | ΔG (A to B) (kJ/mol)
CN(C)CC(=O)OCO: CN(C)C=C(O)OCO | 91 | 90
CN(C)CC(=O)OCS: CN(C)C=C(O)OCS | 89 | 88
CN(C)COC(=O)CN: CN(C)COC(O)=CN | 101 | 107
CN(C)COC(=O)CN: CN(C)COC(O)C=N | 92 | 95
CN(C)COC(=O)CS: CN(C)COC(O)C=S | 115 | 117
CN(C)COC(=O)CS: CN(C)COC(O)=CS | 95 | 98
COC(=O)CN(C)C: COC(O)=CN(C)C | 90 | 91
COC(=O)CNC(C)=O: COC(=O)CN=C(C)O | 56 | 63
COC(=O)CNC(C)=O: COC(O)=CNC(C)=O | 92 | 97
COC(=O)CNC(C)=O: C=C(O)NC=C(O)OC | 207 | 211
COC(=O)CNC(C)=O: COC(O)=CN=C(C)O | 142 | 144